Calculated vibrations (isolated molecules, harmonic):

C#C[C@H]1[C@H](C(C)=O)[C@H]2NCC[C@@H](O)[C@]12Cl, C11H14ClNO2:

Vibrational wavenumbers, cm⁻¹: 27, 70, 91, 107, 112, 148, 162, 192, 221, 240, 245, 292, 318, 340, 345, 390, 418, 461, 486, 521, 542, 578, 592, 593, 644, 652, 662, 700, 824, 844, 873, 912, 932, 952, 982, 1007, 1030, 1051, 1064, 1082, 1092, 1124, 1134, 1144, 1168, 1196, 1206, 1222, 1236, 1278, 1300, 1313, 1338, 1351, 1372, 1378, 1385, 1402, 1429, 1442, 1474, 1484, 1485, 1493, 1503, 1772, 2180, 3005, 3038, 3042, 3048, 3054, 3072, 3101, 3102, 3108, 3112, 3164, 3463, 3492, 3796
Zero-point energy: 617 kJ/mol
Entropy at 298.15 K (vibrations below 60 cm^-1 counted as 60): 505.4 J/(mol K)
Rotational constants (GHz): 0.710, 0.488, 0.363

CP(C)N(Cc1coc2nccc([N+](=O)[O-])c12)c1cccnn1, C14H14N5O3P:

Vibrational wavenumbers, cm⁻¹: 18, 28, 41, 47, 50, 62, 87, 115, 158, 182, 183, 194, 213, 218, 232, 239, 242, 303, 324, 350, 365, 380, 386, 419, 434, 496, 538, 544, 582, 588, 600, 632, 636, 660, 694, 718, 741, 754, 758, 763, 790, 813, 823, 828, 833, 857, 864, 876, 884, 913, 937, 968, 978, 998, 1009, 1013, 1040, 1055, 1072, 1106, 1129, 1142, 1161, 1190, 1222, 1223, 1252, 1298, 1305, 1322, 1330, 1335, 1361, 1365, 1392, 1409, 1415, 1428, 1456, 1461, 1467, 1472, 1478, 1487, 1511, 1591, 1592, 1611, 1615, 1633, 1668, 3031, 3032, 3086, 3116, 3118, 3130, 3131, 3147, 3194, 3202, 3208, 3224, 3238, 3281
Zero-point energy: 724 kJ/mol
Entropy at 298.15 K (vibrations below 60 cm^-1 counted as 60): 621.5 J/(mol K)
Rotational constants (GHz): 0.358, 0.167, 0.148

O[C@H](c1cnc2ccccc2c1)C1CCSCC1, C15H17NOS:

Vibrational wavenumbers, cm⁻¹: 28, 39, 46, 99, 126, 161, 186, 211, 242, 248, 264, 298, 318, 374, 387, 416, 429, 434, 467, 487, 529, 536, 572, 595, 625, 674, 682, 717, 763, 771, 784, 802, 806, 838, 879, 895, 920, 926, 943, 968, 979, 991, 1003, 1009, 1035, 1042, 1057, 1083, 1088, 1100, 1144, 1148, 1155, 1181, 1193, 1220, 1230, 1257, 1267, 1280, 1296, 1307, 1317, 1329, 1344, 1349, 1372, 1386, 1396, 1400, 1414, 1427, 1457, 1469, 1476, 1480, 1494, 1499, 1538, 1614, 1651, 1670, 2980, 3006, 3021, 3029, 3035, 3039, 3072, 3099, 3106, 3107, 3159, 3162, 3175, 3189, 3202, 3212, 3831
Zero-point energy: 766 kJ/mol
Entropy at 298.15 K (vibrations below 60 cm^-1 counted as 60): 519.8 J/(mol K)
Rotational constants (GHz): 0.911, 0.174, 0.163

CS[C@H]1COc2ncc(C#COCc3ccsn3)cc21, C14H12N2O2S2:

Vibrational wavenumbers, cm⁻¹: 5, 8, 22, 41, 50, 70, 79, 124, 134, 160, 180, 194, 227, 258, 304, 337, 359, 366, 400, 417, 442, 456, 485, 521, 554, 576, 612, 626, 670, 675, 689, 731, 736, 743, 772, 791, 836, 842, 851, 902, 906, 931, 946, 952, 965, 976, 980, 996, 1037, 1044, 1062, 1087, 1090, 1163, 1204, 1241, 1244, 1257, 1268, 1274, 1284, 1319, 1346, 1360, 1379, 1384, 1408, 1434, 1444, 1474, 1490, 1497, 1510, 1525, 1550, 1621, 1658, 2342, 3045, 3057, 3082, 3093, 3133, 3135, 3148, 3148, 3189, 3189, 3232, 3252
Zero-point energy: 620 kJ/mol
Entropy at 298.15 K (vibrations below 60 cm^-1 counted as 60): 589.6 J/(mol K)
Rotational constants (GHz): 0.464, 0.160, 0.130